Reaction enthalpies from bond strengths, computed (gas phase, 298.15 K, bond dissociation enthalpies in kJ/mol, from a machine-learned potential, ±2 kJ/mol):

N#CCOCCl + O (water) → N#CCOO + CCl (chloromethane)
Broken: O-C in N#CCOCCl 367, O-H in O (water) 496
Formed: O-O in N#CCOO 192, C-H in CCl (chloromethane) 415
ΔH = 863 - 607 = 256 kJ/mol

N#Cc1cccnc1 (3-cyanopyridine) + F (hydrogen fluoride) → N#Cc1cnccc1F + [H][H] (hydrogen)
Broken: C-H in N#Cc1cccnc1 (3-cyanopyridine) 477, F-H in F (hydrogen fluoride) 570
Formed: C-F in N#Cc1cnccc1F 526, H-H in [H][H] (hydrogen) 435
ΔH = 1047 - 961 = 86 kJ/mol

OCCC#CCCO + CCl (chloromethane) → CC#CCCO + OCCCl
Broken: C-C in OCCC#CCCO 524, C-Cl in CCl (chloromethane) 350
Formed: C-C in CC#CCCO 524, C-Cl in OCCCl 360
ΔH = 874 - 884 = -10 kJ/mol

CNC1CC1S(N)(=O)=O + N (ammonia) → CNN + NS(=O)(=O)C1CC1
Broken: N-C in CNC1CC1S(N)(=O)=O 392, N-H in N (ammonia) 449
Formed: N-N in CNN 269, C-H in NS(=O)(=O)C1CC1 458
ΔH = 841 - 727 = 114 kJ/mol

N#CCCC(=O)O + BrBr (bromine) → N#CC(Br)CC(=O)O + Br (hydrogen bromide)
Broken: C-H in N#CCCC(=O)O 391, Br-Br in BrBr (bromine) 192
Formed: C-Br in N#CC(Br)CC(=O)O 241, H-Br in Br (hydrogen bromide) 365
ΔH = 583 - 606 = -23 kJ/mol

CSCOCCl + O (water) → CSCOO + CCl (chloromethane)
Broken: O-C in CSCOCCl 357, O-H in O (water) 496
Formed: O-O in CSCOO 183, C-H in CCl (chloromethane) 415
ΔH = 853 - 598 = 255 kJ/mol

CC(C)C=C[N+](=O)[O-] + Cl (hydrogen chloride) → CC(C=C[N+](=O)[O-])CCl + [H][H] (hydrogen)
Broken: C-H in CC(C)C=C[N+](=O)[O-] 428, Cl-H in Cl (hydrogen chloride) 431
Formed: C-Cl in CC(C=C[N+](=O)[O-])CCl 354, H-H in [H][H] (hydrogen) 435
ΔH = 859 - 789 = 70 kJ/mol